## Tautomeric equilibria, calculated (isolated molecules, 298.15 K, ±0.02 eV)

tautomer A: tautomer B; ΔH (A to B) (eV); ΔG (A to B) (eV)
C=CC1C=CC(=C(O)OC)C=C1: C=CC1C=CC(C(=O)OC)C=C1; -0.759; -0.741
C=C(O)OCSC(O)C=O: CC(=O)OCSC(=O)CO; -1.484; -1.505
C=C(O)OCSC(O)=CO: CC(=O)OCSC(=O)CO; -1.686; -1.722
C=C(O)OCSC(=O)CO: CC(=O)OCSC(=O)CO; -1.117; -1.154
CC(=O)OCSC(O)=CO: CC(=O)OCSC(=O)CO; -0.404; -0.435
CC(=O)OC(CC(F)F)N=O: CC(=O)OC(CC(F)F)=NO; -0.634; -0.625
C=C(O)OC(CC(F)F)=NO: CC(=O)OC(CC(F)F)=NO; -1.046; -1.073
C=C(O)OC(CC(F)F)N=O: CC(=O)OC(CC(F)F)=NO; -1.870; -1.873
C#Cc1cnc(N)[nH]1: C#Cc1c[nH]c(N)n1; 0.044; 0.045
C#Cc1c[nH]c(=N)[nH]1: C#Cc1c[nH]c(N)n1; -0.419; -0.390
C=C(O)OCS(=O)(=O)NCCO: CC(=O)OCS(=O)(=O)NCCO; -1.135; -1.175
COCN(C)C(=O)C=[N+]([O-])O: COCN(C)C(=O)C[N+](=O)[O-]; -0.425; -0.440
COCN(C)C(O)=C[N+](=O)[O-]: COCN(C)C(=O)C[N+](=O)[O-]; -0.193; -0.240
COCN(C)C(O)=C=[N+]([O-])O: COCN(C)C(=O)C[N+](=O)[O-]; -2.141; -2.153